# Proton affinities of O=C(O)c1cccc(C(=O)C2CCc3ccccc32)c1, computed (isolated molecules, 298.15 K, ±3 kJ/mol)

{"ion_formed": "O=C(O)c1cccc(C(=[OH+])C2CCc3ccccc32)c1", "atom": "O", "proton_affinity_kj_per_mol": 887}
{"ion_formed": "O=C(c1cccc(C(O)=[OH+])c1)C1CCc2ccccc21", "atom": "O", "proton_affinity_kj_per_mol": 840}